**Bond lengths and angles (computed, gas phase, atoms numbered as in the SMILES, hydrogens last)**

**O[C@H]([SiH3])/C=C\c1ccco1**

bond: length (Å)
O1-C2: 1.434
C2-Si3: 1.895
C2-C4: 1.494
C4=C5: 1.344
C5-C6: 1.442
C6:C7: 1.365
C7:C8: 1.427
C8:C9: 1.355
C9:O10: 1.360
O10:C6: 1.367

angle: value (degrees)
O1-C2-Si3: 105.8
O1-C2-C4: 111.0
Si3-C2-C4: 110.4
C2-C4-C5: 128.4
C4-C5-C6: 128.6
C5-C6-C7: 130.5
C5-C6-O10: 119.9
C7-C6-O10: 109.5
C6-C7-C8: 106.7
C7-C8-C9: 106.0
C8-C9-O10: 110.7
C9-O10-C6: 107.0

**O/C=C/[C@H](O)C(F)F**

bond: length (Å)
O1-C2: 1.358
C2=C3: 1.332
C3-C4: 1.494
C4-O5: 1.411
C4-C6: 1.517
C6-F7: 1.355
C6-F8: 1.364

angle: value (degrees)
O1-C2-C3: 125.7
C2-C3-C4: 122.5
C3-C4-O5: 109.8
C3-C4-C6: 110.7
O5-C4-C6: 108.7
C4-C6-F7: 110.0
C4-C6-F8: 108.9
F7-C6-F8: 107.1